Calculated bond lengths and angles (isolated molecules, atoms numbered as in the SMILES, hydrogens last)

CCO[C@@]1(C)C[C@@H](P(C)C)OC[C@@]1(CCO)Cc1ncccn1:

| bond | length (Å) |
| --- | --- |
| C1-C2 | 1.511 |
| C2-O3 | 1.422 |
| O3-C4 | 1.441 |
| C4-C5 | 1.529 |
| C4-C6 | 1.535 |
| C6-C7 | 1.522 |
| C7-P8 | 1.856 |
| P8-C9 | 1.840 |
| P8-C10 | 1.835 |
| C7-O11 | 1.416 |
| O11-C12 | 1.415 |
| C12-C13 | 1.539 |
| C13-C14 | 1.541 |
| C14-C15 | 1.527 |
| C15-O16 | 1.417 |
| C13-C17 | 1.552 |
| C17-C18 | 1.502 |
| C18:N19 | 1.340 |
| N19:C20 | 1.333 |
| C20:C21 | 1.386 |
| C21:C22 | 1.385 |
| C22:N23 | 1.333 |
| C13-C4 | 1.562 |
| N23:C18 | 1.340 |

| angle | value (degrees) |
| --- | --- |
| C1-C2-O3 | 107.0 |
| C2-O3-C4 | 117.8 |
| O3-C4-C5 | 108.9 |
| O3-C4-C6 | 109.7 |
| O3-C4-C13 | 106.2 |
| C5-C4-C6 | 110.1 |
| C5-C4-C13 | 112.3 |
| C6-C4-C13 | 109.5 |
| C4-C6-C7 | 112.3 |
| C6-C7-P8 | 111.9 |
| C6-C7-O11 | 110.8 |
| P8-C7-O11 | 106.0 |
| C7-P8-C9 | 98.1 |
| C7-P8-C10 | 97.9 |

CCO[C@@]1(C)C[C@@H](P(C)C)OC[C@]1(CCO)Cc1ncccn1:

| bond | length (Å) |
| --- | --- |
| C1-C2 | 1.511 |
| C2-O3 | 1.414 |
| O3-C4 | 1.432 |
| C4-C5 | 1.529 |
| C4-C6 | 1.540 |
| C6-C7 | 1.523 |
| C7-P8 | 1.864 |
| P8-C9 | 1.836 |
| P8-C10 | 1.840 |
| C7-O11 | 1.422 |
| O11-C12 | 1.414 |
| C12-C13 | 1.532 |
| C13-C14 | 1.544 |
| C14-C15 | 1.524 |
| C15-O16 | 1.417 |
| C13-C17 | 1.549 |
| C17-C18 | 1.500 |
| C18:N19 | 1.341 |
| N19:C20 | 1.333 |
| C20:C21 | 1.385 |
| C21:C22 | 1.387 |
| C22:N23 | 1.331 |
| C13-C4 | 1.557 |
| N23:C18 | 1.339 |

| angle | value (degrees) |
| --- | --- |
| C1-C2-O3 | 107.0 |
| C2-O3-C4 | 117.4 |
| O3-C4-C5 | 110.6 |
| O3-C4-C6 | 109.5 |
| O3-C4-C13 | 104.6 |
| C5-C4-C6 | 109.7 |
| C5-C4-C13 | 112.7 |
| C6-C4-C13 | 109.6 |
| C4-C6-C7 | 112.5 |
| C6-C7-P8 | 117.5 |
| C6-C7-O11 | 111.1 |
| P8-C7-O11 | 103.9 |
| C7-P8-C9 | 100.0 |
| C7-P8-C10 | 100.2 |

OC[C@@H]1CO[C@@H]2CNCC[C@H]12:

| bond | length (Å) |
| --- | --- |
| O1-C2 | 1.423 |
| C2-C3 | 1.509 |
| C3-C4 | 1.535 |
| C4-O5 | 1.431 |
| O5-C6 | 1.426 |
| C6-C7 | 1.516 |
| C7-N8 | 1.455 |
| N8-C9 | 1.457 |
| C9-C10 | 1.526 |
| C10-C11 | 1.530 |
| C11-C3 | 1.532 |
| C11-C6 | 1.527 |

| angle | value (degrees) |
| --- | --- |
| O1-C2-C3 | 107.0 |
| C2-C3-C4 | 113.6 |
| C2-C3-C11 | 116.2 |
| C4-C3-C11 | 102.0 |
| C3-C4-O5 | 106.6 |
| C4-O5-C6 | 108.7 |
| O5-C6-C7 | 109.5 |
| O5-C6-C11 | 104.0 |
| C7-C6-C11 | 115.1 |
| C6-C7-N8 | 114.7 |
| C7-N8-C9 | 110.9 |
| N8-C9-C10 | 113.0 |
| C9-C10-C11 | 111.4 |
| C10-C11-C3 | 113.5 |